Relaxed molecules: calculated positions (bohr); atoms in the order of the SMILES, hydrogens last

atom  x (bohr)  y (bohr)  z (bohr)
C1    3.996     -1.155    0.509
O2    5.741     -0.409    -1.381
C3    5.808     2.227     -1.802
C4    3.535     3.160     -3.333
N5    2.962     1.512     -5.474
C6    1.241     3.561     -1.613
O7    1.463     4.657     0.413
N8    -0.960    2.681     -2.527
C9    -3.263    2.733     -1.035
C10   -3.505    0.468     0.673
C11   -4.872    -1.656    -0.070
C12   -5.002    -3.792    1.451
C13   -3.749    -3.851    3.771
N14   -3.968    -5.945    5.364
C15   -2.383    -1.723    4.529
C16   -2.268    0.403     3.000
H17   4.219     -0.010    2.210
H18   2.037     -0.999    -0.130
H19   4.397     -3.123    0.939
H20   5.899     3.259     -0.017
H21   7.526     2.566     -2.883
H22   3.996     5.049     -4.022
H23   3.833     2.129     -7.055
H24   3.657     -0.232    -5.091
H25   -0.837    1.692     -4.149
H26   -4.859    2.823     -2.330
H27   -3.225    4.464     0.076
H28   -5.857    -1.647    -1.863
H29   -6.092    -5.414    0.848
H30   -4.331    -7.578    4.462
H31   -2.529    -6.143    6.592
H32   -1.422    -1.736    6.335
H33   -1.180    2.031     3.592

Bonds of each atom but hydrogen, with their lengths:
C1: O2 2.678, H17 2.063, H18 2.066, H19 2.054
O2: C1 2.678, C3 2.670
C3: O2 2.670, C4 2.895, H20 2.064, H21 2.058
C4: C3 2.895, N5 2.762, C6 2.895, H22 2.063
N5: C4 2.762, H23 1.908, H24 1.916
C6: C4 2.895, O7 2.314, N8 2.541
O7: C6 2.314
N8: C6 2.541, C9 2.745, H25 1.904
C9: N8 2.745, C10 2.847, H26 2.057, H27 2.057
C10: C9 2.847, C11 2.633, C16 2.636
C11: C10 2.633, C12 2.625, H28 2.046
C12: C11 2.625, C13 2.637, H29 2.045
C13: C12 2.637, N14 2.640, C15 2.640
N14: C13 2.640, H30 1.901, H31 1.902
C15: C13 2.640, C16 2.621, H32 2.046
C16: C10 2.636, C15 2.621, H33 2.046

Double bond: C6=O7
Aromatic bonds: C10:C11, C10:C16, C11:C12, C12:C13, C13:C15, C15:C16

C4 [C@@H]: H22, N5, C6 clockwise seen from C3

SMILES: COC[C@@H](N)C(=O)NCc1ccc(N)cc1


atom  x (bohr)  y (bohr)  z (bohr)
C1    3.842     -3.212    5.573
C2    1.572     -3.282    3.860
O3    -0.548    -2.902    4.644
C4    2.074     -3.836    1.100
C5    -0.255    -3.495    -0.540
N6    -1.087    -0.890    -0.603
C7    0.057     0.820     -2.099
O8    1.781     0.272     -3.542
C9    -0.916    3.530     -1.880
N10   0.290     5.119     -3.819
B11   -3.903    3.756     -2.170
O12   -5.451    2.595     -0.464
O13   -4.826    5.140     -4.100
H14   5.007     -4.888    5.304
H15   5.006     -1.583    5.079
H16   3.244     -3.064    7.530
H17   3.597     -2.618    0.425
H18   2.782     -5.774    0.962
H19   -1.806    -4.630    0.187
H20   0.168     -4.086    -2.462
H21   -2.500    -0.333    0.538
H22   -0.406    4.144     0.029
H23   1.260     6.548     -3.006
H24   1.581     4.018     -4.722
H25   -7.205    2.869     -0.827
H26   -3.357    5.778     -5.004

Bonds of each atom but hydrogen, with their lengths:
C1: C2 2.845, H14 2.059, H15 2.062, H16 2.052
C2: C1 2.845, O3 2.292, C4 2.859
O3: C2 2.292
C4: C2 2.859, C5 2.869, H17 2.064, H18 2.068
C5: C4 2.869, N6 2.735, H19 2.055, H20 2.055
N6: C5 2.735, C7 2.544, H21 1.900
C7: N6 2.544, O8 2.314, C9 2.888
O8: C7 2.314
C9: C7 2.888, N10 2.782, B11 3.010, H22 2.069
N10: C9 2.782, H23 1.909, H24 1.922
B11: C9 3.010, O12 2.580, O13 2.548
O12: B11 2.580, H25 1.812
O13: B11 2.548, H26 1.839

Double bonds: C2=O3, C7=O8

C9 [C@@H]: H22, N10, B11 clockwise seen from C7

SMILES: CC(=O)CCNC(=O)[C@@H](N)B(O)O


atom  x (bohr)  y (bohr)  z (bohr)
C1    2.450     2.899     -2.220
O2    3.270     0.382     -1.857
C3    2.174     -0.730    0.289
C4    -0.534    -1.343    -0.014
C5    -2.609    -1.475    -1.307
C6    -2.819    -2.210    1.405
S7    -4.441    -0.102    3.551
H8    2.938     4.072     -0.588
H9    3.422     3.609     -3.880
H10   0.410     2.996     -2.522
H11   3.218     -2.466    0.662
H12   2.379     0.495     1.949
H13   -3.636    -1.190    -3.032
H14   -3.042    -4.181    1.919
H15   -3.177    -0.761    5.641

Bonds of each atom but hydrogen, with their lengths:
C1: O2 2.672, H8 2.068, H9 2.050, H10 2.065
O2: C1 2.672, C3 2.654
C3: O2 2.654, C4 2.793, H11 2.060, H12 2.073
C4: C3 2.793, C5 2.448, C6 2.826
C5: C4 2.448, C6 2.818, H13 2.028
C6: C4 2.826, C5 2.818, S7 3.418, H14 2.049
S7: C6 3.418, H15 2.530

Double bond: C4=C5

SMILES: COCC1=C[C@@H]1S


atom  x (bohr)  y (bohr)  z (bohr)
O1    3.368     -1.870    2.329
C2    3.601     -0.955    0.218
N3    5.550     0.688     -0.264
Si4   7.591     1.363     2.232
N5    2.034     -1.512    -1.760
C6    -0.299    -2.895    -1.306
C7    -2.518    -1.194    -0.762
C8    -4.484    -0.958    -2.493
C9    -6.510    0.652     -2.011
C10   -6.575    2.044     0.212
C11   -4.616    1.815     1.955
C12   -2.601    0.204     1.478
H13   5.821     1.301     -2.041
H14   9.400     3.176     1.124
H15   6.237     2.559     4.339
H16   8.956     -0.891    3.105
H17   2.026     -0.294    -3.217
H18   0.071     -4.139    0.288
H19   -0.697    -4.058    -2.957
H20   -4.439    -2.045    -4.226
H21   -8.028    0.817     -3.369
H22   -8.142    3.298     0.594
H23   -4.668    2.886     3.694
H24   -1.081    0.008     2.832

Bonds of each atom but hydrogen, with their lengths:
O1: C2 2.313
C2: O1 2.313, N3 2.594, N5 2.584
N3: C2 2.594, Si4 3.294, H13 1.899
Si4: N3 3.294, H14 2.791, H15 2.775, H16 2.776
N5: C2 2.584, C6 2.750, H17 1.899
C6: N5 2.750, C7 2.848, H18 2.056, H19 2.058
C7: C6 2.848, C8 2.630, C12 2.642
C8: C7 2.630, C9 2.632, H20 2.046
C9: C8 2.632, C10 2.624, H21 2.043
C10: C9 2.624, C11 2.632, H22 2.043
C11: C10 2.632, C12 2.624, H23 2.043
C12: C7 2.642, C11 2.624, H24 2.045

Double bond: O1=C2
Aromatic bonds: C7:C8, C7:C12, C8:C9, C9:C10, C10:C11, C11:C12

SMILES: O=C(N[SiH3])NCc1ccccc1